Computed bond lengths and angles (isolated molecules, atoms numbered as in the SMILES, hydrogens last):

CC(=O)c1ccnc([N+](=O)[O-])c1:

bond: length (Å)
C1-C2: 1.503
C2=O3: 1.211
C2-C4: 1.505
C4:C5: 1.393
C5:C6: 1.387
C6:N7: 1.337
N7:C8: 1.312
C8-N9: 1.490
N9=O10: 1.212
N9-O11: 1.225
C8:C12: 1.386
C12:C4: 1.391

angle: value (degrees)
C1-C2-O3: 122.2
C1-C2-C4: 118.3
O3-C2-C4: 119.5
C2-C4-C5: 119.1
C2-C4-C12: 122.3
C5-C4-C12: 118.5
C4-C5-C6: 119.0
C5-C6-N7: 123.1
C6-N7-C8: 116.3
N7-C8-N9: 115.6
N7-C8-C12: 126.4
N9-C8-C12: 118.1
C8-N9-O10: 118.1
C8-N9-O11: 116.1

CCOc1cnncc1/N=C\c1ccccc1CSC:

bond: length (Å)
C1-C2: 1.506
C2-O3: 1.432
O3-C4: 1.347
C4:C5: 1.397
C5:N6: 1.332
N6:N7: 1.328
N7:C8: 1.329
C8:C9: 1.396
C9-N10: 1.399
N10=C11: 1.278
C11-C12: 1.475
C12:C13: 1.402
C13:C14: 1.384
C14:C15: 1.393
C15:C16: 1.385
C16:C17: 1.398
C17-C18: 1.506
C18-S19: 1.814
S19-C20: 1.800
C9:C4: 1.393
C17:C12: 1.406

angle: value (degrees)
C1-C2-O3: 107.6
C2-O3-C4: 117.0
O3-C4-C5: 124.8
O3-C4-C9: 118.7
C5-C4-C9: 116.5
C4-C5-N6: 124.2
C5-N6-N7: 119.5
N6-N7-C8: 118.8
N7-C8-C9: 125.0
C8-C9-N10: 118.5
C8-C9-C4: 115.9
N10-C9-C4: 125.4
C9-N10-C11: 124.3
N10-C11-C12: 130.1